Reaction thermochemistry, computed (isolated molecules, 298.15 K, ±0.7 kcal/mol)

reaction	type	heat of reaction (kcal/mol)	Gibbs energy of reaction (kcal/mol)
O=C(O)N(O)Oc1ccccc1 + methylamine (CN) -> CNC(=O)N(O)Oc1ccccc1 + water (O)	condensation of the acid with methylamine	-12.4	-11.8
O=C(O)N(O)Oc1ccccc1 + nitric acid (O[N+](=O)[O-]) -> O=C(O)N(O)Oc1ccc([N+](=O)[O-])cc1 + water (O)	nitration of the aromatic ring with nitric acid	-30.0	-28.5
NCn1ccnn1 + chlorine (ClCl) -> NCn1nncc1Cl + hydrogen chloride (Cl)	chlorination of the aromatic ring	-25.5	-24.9
NCn1ccnn1 + chlorine (ClCl) -> NCn1cc(Cl)nn1 + hydrogen chloride (Cl)	chlorination of the aromatic ring	-26.1	-25.6